Electron affinities of radicals, calculated (isolated molecules, 298.15 K, ±0.019 eV):

radical,anion,electron affinity (eV)
CC(CC[NH])CC1CC1,CC(CC[NH-])CC1CC1,0.844
C=CN1CC[N]C1,C=CN1CC[N-]C1,1.120
[NH]CC=NCF,[NH-]CC=NCF,1.222
CSC1CCN([S])C1,CSC1CCN([S-])C1,1.475
CS(=O)[CH]CCF,CS(=O)[CH-]CCF,1.808
[CH2]S(=O)CCCF,[CH2-]S(=O)CCCF,1.925
CC(=N[O])S(C)=O,CC(=N[O-])S(C)=O,2.247
[CH2]S(=O)C(C)=NO,[CH2-]S(=O)C(C)=NO,2.394
CSc1cccnc1[S],CSc1cccnc1[S-],2.748